Cube of single atoms of H and O, H16O2, computed

Start (Å):
H (0.85, -0.01, 0.09); H (1.58, -0.03, -0.03); H (1.76, 0.76, -0.04); H (1.82, 1.59, 0.12); H (1.00, 1.72, 0.10); H (0.27, 1.83, -0.03); H (-0.09, 1.17, -0.01); H (-0.10, -0.02, 1.21); H (1.23, 0.05, 1.76); H (1.64, 0.37, 1.65); H (1.81, 1.09, 1.82); H (1.54, 1.69, 1.88); H (0.78, 1.71, 1.72); H (0.01, 1.71, 1.73); H (-0.02, 0.92, 1.79); O (1.79, 0.01, 0.82); H (1.76, 1.77, 0.87); O (-0.05, 1.81, 0.88)

Relaxed: 2 H2O and 6 H2 (hydrogen)
Energy released: 5265 kJ/mol, ±2%

---

House of single atoms of Al, Cl and H, Al5H5Cl6

Start (Å):
Cl (-3.45, -0.07, -0.01); H (-1.94, 0.03, 0.03); Al (-0.33, -0.07, -0.04); Cl (1.39, -0.01, -0.03); H (3.07, -0.01, 0.09); Al (3.59, 1.32, -0.02); Cl (3.53, 2.84, 0.01); H (3.56, 4.36, -0.06); Al (2.60, 5.75, 0.04); Cl (1.32, 7.01, -0.07); H (0.12, 8.06, -0.02); Al (-1.06, 7.25, 0.10); Cl (-2.10, 6.13, 0.05); H (-3.37, 4.88, -0.09); Al (-3.53, 3.35, -0.02); Cl (-3.52, 1.56, 0.02)

Relaxed: Al3H2Cl3, Al2H2Cl2 and HCl
Energy released: 48.1 eV, ±2%

Relaxed positions (Å):
Cl (-1.27, 0.24, -0.09); H (-1.48, 1.15, 0.79); Al (0.49, 1.67, -2.69); Cl (2.33, 0.57, -1.51); H (3.37, 0.64, 1.40); Al (3.22, 1.71, 0.26); Cl (1.30, 2.87, 0.91); H (2.73, 5.53, 0.13); Al (1.41, 4.81, -0.29); Cl (1.69, 3.94, -2.34); H (-1.66, 7.09, -0.79); Al (-0.95, 5.78, -0.26); Cl (-2.45, 4.03, -0.90); H (-4.09, 5.10, 1.65); Al (-2.73, 4.43, 1.29); Cl (-2.04, 2.79, 2.42)

Heated to 2200 K, 1.5 ps at each temperature: AlH2Cl, 2 AlHCl, HCl (hydrogen chloride) and 2 AlCl

---

Wheel of single atoms of Br and K, K21Br5

Start (Å):
K (8.07, 2.88, 0.03); K (6.71, 5.57, 0.10); K (4.53, 7.71, -0.02); K (1.49, 8.51, -0.07); K (-1.49, 8.57, -0.01); K (-4.48, 7.74, -0.02); K (-6.57, 5.59, 0.00); K (-8.07, 2.94, 0.01); K (-8.96, 0.02, 0.17); K (-8.06, -2.99, -0.01); K (-6.59, -5.60, -0.03); K (-4.44, -7.68, 0.04); K (-1.55, -8.51, 0.02); K (1.51, -8.43, -0.11); K (4.38, -7.60, 0.01); K (6.61, -5.54, -0.14); K (8.12, -2.97, -0.07); Br (-5.95, -0.08, -0.01); Br (-2.99, 0.07, -0.04); Br (0.01, 0.02, 0.04); Br (2.93, 0.06, 0.11); Br (5.98, -0.10, 0.02); K (0.01, -5.84, 0.02); K (-0.02, -2.99, 0.05); K (0.09, 3.13, 0.04); K (-0.01, 5.95, 0.01)

Relaxed: K21Br5
Energy released: 25.6 eV, ±2%

Relaxed positions (Å):
K (5.27, 2.49, 0.80); K (6.35, 6.05, -1.48); K (4.16, 6.38, 2.32); K (1.36, 7.71, -1.00); K (-2.82, 5.46, -2.06); K (-4.83, 1.92, -5.12); K (-5.83, 1.72, -0.97); K (-1.44, 1.40, -1.81); K (-5.57, -2.40, 1.17); K (-3.59, -1.91, -2.76); K (-7.95, -1.90, -2.64); K (-4.67, -5.91, -1.60); K (-3.11, -5.76, 2.76); K (-0.13, -4.83, -1.93); K (0.22, -3.41, 4.87); K (0.91, -6.92, 1.61); K (3.75, -3.58, 1.75); Br (-3.53, -0.17, 0.10); Br (-0.39, -1.64, -2.37); Br (0.74, 1.05, 0.49); Br (3.19, 3.46, 3.05); Br (4.65, -0.60, 0.96); K (-0.95, -1.77, 0.99); K (2.49, -0.89, -1.32); K (2.42, 0.34, 3.14); K (0.62, 4.13, 1.20)

Heated to 2200 K, 1.5 ps at each temperature: K12Br3, K4Br, K3Br and 2 K